## Geometry of N#C[C@H]1[C@@H]2CCCN[C@H]12, C7H10N2, calculated (gas phase, Å, at the energy minimum)

19
N#C[C@H]1[C@@H]2CCCN[C@H]12 C7H10N2
N -1.7308 0.8834 3.6700
C -1.2721 0.8453 2.6073
C -0.7100 0.7548 1.2903
C 0.3020 -0.3410 1.0118
C 1.5021 -0.0880 0.1299
C 1.1155 0.4011 -1.2642
C -0.0316 -0.4360 -1.8030
N -1.2195 -0.1725 -0.9972
C -1.0632 -0.4355 0.4056
H -0.5973 1.6899 0.7615
H 0.4791 -0.9920 1.8566
H 2.1876 0.6077 0.6150
H 2.0333 -1.0365 0.0236
H 0.8004 1.4459 -1.2400
H 1.9785 0.3342 -1.9261
H 0.2631 -1.4953 -1.7928
H -0.2606 -0.1612 -2.8312
H -2.0284 -0.6531 -1.3565
H -1.7482 -1.1513 0.8394

Rotational constants (GHz): 3.913, 1.086, 0.936